Calculated conformers (gas phase, atoms numbered as in the SMILES, hydrogens last, ±0.4 kJ/mol)

CC(=O)[C@]12C[C@H]3CC[C@H]3[C@H]1NC[C@H]2S(C)(=O)=O:

conformer: shape | energy above the lowest (kJ/mol)
- 1: C1-C2-C4-C5 -80°; C12-C13-S14-C15 -72° | 0.00
- 2: C1-C2-C4-C5 -4°; C12-C13-S14-C15 -77° | 1.87
- 3: C1-C2-C4-C5 1°; C12-C13-S14-C15 -82° | 3.07
- 4: C1-C2-C4-C5 178°; C12-C13-S14-C15 173° | 5.72

CC(=O)[C@]12C[C@H]3CC[C@H]3[C@@H]1NC[C@H]2S(C)(=O)=O:

- 1: C1-C2-C4-C5 -56°; C12-C13-S14-C15 -62°; hydrogen bond N11-H···O3 2.23 Å | 0.00
- 2: C1-C2-C4-C5 -58°; C12-C13-S14-C15 -174°; hydrogen bond N11-H···O3 2.23 Å | 4.18
- 3: C1-C2-C4-C5 75°; C12-C13-S14-C15 -166° | 9.06
- 4: C1-C2-C4-C5 -59°; C12-C13-S14-C15 58°; hydrogen bond N11-H···O3 2.24 Å | 9.92
- 5: C1-C2-C4-C5 48°; C12-C13-S14-C15 -63° | 10.33

CC(=O)[C@]12C[C@H]3CC[C@H]3[C@@H]1NC[C@@H]2S(C)(=O)=O:

- 1: C1-C2-C4-C5 -7°; C12-C13-S14-C15 -27°; hydrogen bond N11-H···O3 2.22 Å | 0.00
- 2: C1-C2-C4-C5 -43°; C12-C13-S14-C15 60°; hydrogen bond N11-H···O3 2.15 Å | 0.92
- 3: C1-C2-C4-C5 153°; C12-C13-S14-C15 -173° | 7.02
- 4: C1-C2-C4-C5 9°; C12-C13-S14-C15 -22° | 17.21

CC(=O)[C@]12C[C@H]3CC[C@@H]3[C@@H]1NC[C@@H]2S(C)(=O)=O:

- 1: C1-C2-C4-C5 -46°; C12-C13-S14-C15 63°; hydrogen bond N11-H···O3 2.05 Å | 0.00
- 2: C1-C2-C4-C5 -37°; C12-C13-S14-C15 -50°; hydrogen bond N11-H···O3 2.09 Å | 7.51
- 3: C1-C2-C4-C5 -42°; C12-C13-S14-C15 170°; hydrogen bond N11-H···O3 2.05 Å | 8.46
- 4: C1-C2-C4-C5 137°; C12-C13-S14-C15 -174° | 12.02

CN(C)N1CC[C@H](Cc2ccccc2)CC1=O:

- 1: C1-N2-N4-C5 -108°; C6-C7-C8-C9 65°; C7-C8-C9-C10 -103° | 0.00
- 2: C1-N2-N4-C5 -111°; C6-C7-C8-C9 63°; C7-C8-C9-C10 -104° | 0.00
- 3: C1-N2-N4-C5 -109°; C6-C7-C8-C9 177°; C7-C8-C9-C10 -77° | 1.49
- 4: C1-N2-N4-C5 -107°; C6-C7-C8-C9 -59°; C7-C8-C9-C10 -90° | 2.82

N#CC(=O)CC(=O)CN:

- 1: C2-C3-C5-C6 -134°; C3-C5-C6-O7 -142°; C5-C6-C8-N9 23°; C6-C8-N9-H14 -151° | 0.00
- 2: C2-C3-C5-C6 141°; C3-C5-C6-O7 122°; C5-C6-C8-N9 18°; C6-C8-N9-H14 -144° | 1.77
- 3: C2-C3-C5-C6 -165°; C3-C5-C6-O7 -111°; C5-C6-C8-N9 -20°; C6-C8-N9-H14 -86° | 2.50
- 4: C2-C3-C5-C6 -69°; C3-C5-C6-O7 -11°; C5-C6-C8-N9 176°; C6-C8-N9-H14 -58° | 5.10
- 5: C2-C3-C5-C6 -39°; C3-C5-C6-O7 146°; C5-C6-C8-N9 -13°; C6-C8-N9-H14 152° | 5.55

15
N#CC(=O)CC(=O)CN conformer 1, 0.00 kJ/mol
N 2.357 -0.953 2.379
C 1.407 -1.035 1.723
C 0.218 -1.181 0.860
O -0.858 -1.430 1.345
C 0.450 -1.081 -0.623
C -0.586 -0.187 -1.297
O -1.039 -0.450 -2.382
C -0.997 1.058 -0.530
N 0.034 1.440 0.424
H 1.445 -0.686 -0.825
H 0.371 -2.074 -1.064
H -1.269 1.823 -1.257
H -1.900 0.786 0.017
H -0.355 1.920 1.222
H 0.723 2.049 0.007

15
N#CC(=O)CC(=O)CN conformer 2, 1.77 kJ/mol
N -0.006 2.057 -2.897
C -0.426 1.527 -1.958
C -0.983 0.824 -0.785
O -1.578 1.439 0.064
C -0.819 -0.671 -0.767
C -0.515 -1.155 0.642
O -1.210 -1.958 1.211
C 0.762 -0.619 1.276
N 1.262 0.568 0.598
H -1.753 -1.130 -1.092
H -0.015 -0.962 -1.443
H 1.492 -1.425 1.178
H 0.569 -0.493 2.341
H 2.270 0.585 0.577
H 0.950 1.413 1.055

15
N#CC(=O)CC(=O)CN conformer 3, 2.50 kJ/mol
N 2.290 3.067 0.156
C 1.477 2.317 -0.183
C 0.417 1.367 -0.578
O 0.332 0.996 -1.721
C -0.518 0.962 0.527
C -1.318 -0.266 0.132
O -2.504 -0.203 -0.080
C -0.573 -1.587 0.069
N 0.868 -1.416 -0.051
H 0.072 0.774 1.424
H -1.205 1.787 0.718
H -0.787 -2.084 1.018
H -1.042 -2.182 -0.717
H 1.137 -1.306 -1.019
H 1.353 -2.226 0.305

15
N#CC(=O)CC(=O)CN conformer 4, 5.10 kJ/mol
N -3.585 0.615 0.066
C -2.591 1.097 -0.277
C -1.320 1.658 -0.778
O -1.207 2.840 -0.967
C -0.238 0.645 -1.032
C 0.262 0.051 0.279
O -0.059 0.528 1.341
C 1.184 -1.148 0.161
N 1.733 -1.644 1.398
H -0.613 -0.152 -1.679
H 0.589 1.142 -1.541
H 1.991 -0.885 -0.528
H 0.621 -1.942 -0.337
H 2.248 -0.909 1.865
H 0.984 -1.895 2.029